# Isomers (calculated, gas phase, 298.15 K)

## C8H9NOS (±0.02 eV)

isomer: relative enthalpy (eV)
CSc1ncccc1C(C)=O: 0.843
NC(=O)/C=C/Cc1cccs1: 0.779
CSc1ccc(C(N)=O)cc1: 0.063
NC(=O)Cc1cccc(S)c1: 0.000

## C15H23N3O2S2 (±0.014 eV)

CCON[C@@](N)(C(=O)[C@@H]1CCCCCS1)c1cccnc1S: 0.009
CCON[C@@](N)(C(=O)[C@H]1CCCCCS1)c1cccnc1S: 0.000

## C10H18O (±0.009 eV)

CO[C@@H]1CC[C@H]2CCC[C@H]2C1: 0.029
CO[C@@H]1CC[C@@H]2CCC[C@@H]2C1: 0.021
CO[C@@H]1CC[C@@H]2CCC[C@H]2C1: 0.004
CO[C@@H]1CC[C@H]2CCC[C@@H]2C1: 0.000

## C11H20O5 (±0.011 eV)

COCOC(=O)[C@@H]1CCCC[C@@H](OC)CO1: 0.025
COCOC(=O)[C@@H]1CCCC[C@H](OC)CO1: 0.000

## C8H10F6 (±0.03 eV)

FC(F)(F)[C@@H]1CCCC[C@H]1C(F)(F)F: 0.237
FC(F)(F)[C@@H]1CCC[C@H](C(F)(F)F)C1: 0.016
FC(F)(F)[C@H]1CC[C@H](C(F)(F)F)CC1: 0.000

## C11H13OP (±0.01 eV)

C[P@@](C/C=C\C=O)c1ccccc1: 0.094
C[P@@](C/C=C/C=O)c1ccccc1: 0.000

## C13H16N6 (±0.013 eV)

N#Cc1cc(/N=N/[C@@H]2CC[C@H]3CCCN[C@@H]32)ncn1: 0.011
N#Cc1cc(/N=N/[C@@H]2CC[C@@H]3CCCN[C@H]32)ncn1: 0.003
N#Cc1cc(/N=N/[C@@H]2CC[C@@H]3CCCN[C@@H]32)ncn1: 0.000

## C9H11F2N4O2P (±0.012 eV)

CC(=O)[C@@H](C(N)=O)[C@H](F)[P@](C)c1cc(F)nnn1: 0.066
CC(=O)[C@@H](C(N)=O)[C@H](F)[P@@](C)c1cc(F)nnn1: 0.056
CC(=O)[C@@H](C(N)=O)[C@@H](F)[P@](C)c1cc(F)nnn1: 0.021
CC(=O)[C@@H](C(N)=O)[C@@H](F)[P@@](C)c1cc(F)nnn1: 0.000